Relaxed molecules: calculated positions (Å); atoms in the order of the SMILES, hydrogens last

C#CCOCC(F)F:

atom x y z
C1 2.799 -1.001 -0.047
C2 1.633 -1.271 0.090
C3 0.207 -1.576 0.253
O4 -0.631 -0.628 -0.374
C5 -0.546 0.643 0.224
C6 -1.476 1.553 -0.531
F7 -2.766 1.203 -0.309
F8 -1.314 2.818 -0.067
H9 3.830 -0.773 -0.169
H10 -0.029 -1.646 1.319
H11 -0.020 -2.532 -0.211
H12 0.468 1.047 0.157
H13 -0.854 0.614 1.274
H14 -1.302 1.546 -1.605

CCN(C=O)CN:

atom x y z
C1 1.009 1.584 -0.457
C2 1.341 0.175 0.011
N3 0.178 -0.686 0.090
C4 -0.005 -1.719 -0.761
O5 -0.996 -2.428 -0.774
C6 -0.886 -0.399 1.053
N7 -2.101 0.154 0.508
H8 0.318 2.073 0.229
H9 0.555 1.562 -1.447
H10 1.913 2.189 -0.502
H11 2.047 -0.292 -0.677
H12 1.824 0.210 0.989
H13 0.836 -1.865 -1.455
H14 -1.140 -1.332 1.550
H15 -0.471 0.288 1.787
H16 -2.509 -0.516 -0.132
H17 -1.913 1.002 -0.011

C=C[C@@H](Cl)C[C@@H](C=C)c1ccco1:

atom x y z
C1 2.709 1.273 -2.404
C2 2.724 0.713 -1.197
C3 1.605 -0.122 -0.679
Cl4 2.232 -1.785 -0.339
C5 0.990 0.454 0.586
C6 -0.218 -0.335 1.111
C7 -0.782 0.339 2.332
C8 -0.733 -0.184 3.555
C9 -1.251 -0.483 0.046
C10 -1.804 -1.554 -0.577
C11 -2.713 -1.032 -1.554
C12 -2.641 0.315 -1.450
O13 -1.753 0.673 -0.481
H14 1.882 1.115 -3.083
H15 3.520 1.901 -2.743
H16 3.560 0.867 -0.524
H17 0.845 -0.257 -1.446
H18 0.676 1.475 0.354
H19 1.749 0.511 1.368
H20 0.107 -1.340 1.380
H21 -1.236 1.311 2.175
H22 -0.287 -1.154 3.733
H23 -1.140 0.341 4.407
H24 -1.581 -2.585 -0.369
H25 -3.332 -1.584 -2.237
H26 -3.129 1.125 -1.961

OC1=C[C@@H]2C=CC[C@H]1C2:

atom x y z
O1 -1.752 0.755 -1.908
C2 -1.172 0.488 -0.709
C3 -0.935 1.287 0.337
C4 -0.093 0.500 1.334
C5 1.365 0.599 0.927
C6 1.791 -0.049 -0.163
C7 0.877 -0.898 -1.014
C8 -0.575 -0.881 -0.503
C9 -0.556 -0.934 1.028
H10 -1.992 1.685 -1.933
H11 -1.146 2.344 0.404
H12 -0.243 0.795 2.371
H13 2.044 1.213 1.504
H14 2.825 0.032 -0.473
H15 0.917 -0.555 -2.051
H16 1.245 -1.927 -1.016
H17 -1.163 -1.665 -0.977
H18 0.126 -1.688 1.421
H19 -1.559 -1.105 1.417

C/N=C(/CC(C)=O)CC(C)C:

atom x y z
C1 0.112 -1.250 2.324
N2 -0.558 -0.078 1.775
C3 -0.286 0.290 0.586
C4 -0.966 1.549 0.088
C5 -0.014 2.710 0.324
C6 -0.137 3.406 1.651
O7 0.819 3.015 -0.502
C8 0.689 -0.343 -0.372
C9 0.010 -1.079 -1.538
C10 1.067 -1.558 -2.524
C11 -0.842 -2.243 -1.050
H12 0.006 -2.127 1.684
H13 1.177 -1.061 2.471
H14 -0.327 -1.477 3.291
H15 -1.889 1.689 0.646
H16 -1.167 1.489 -0.980
H17 -0.197 2.665 2.448
H18 0.701 4.078 1.802
H19 -1.070 3.971 1.667
H20 1.312 0.456 -0.784
H21 1.347 -1.037 0.152
H22 -0.640 -0.369 -2.056
H23 1.656 -0.725 -2.907
H24 1.749 -2.260 -2.039
H25 0.608 -2.069 -3.371
H26 -0.213 -3.005 -0.584
H27 -1.367 -2.712 -1.882
H28 -1.584 -1.923 -0.318

O[C@@H](/C=C\Cc1ccccc1)CF:

atom x y z
O1 1.013 3.067 1.456
C2 -0.081 2.166 1.506
C3 0.459 0.830 1.905
C4 0.110 -0.354 1.397
C5 -0.867 -0.612 0.289
C6 -0.200 -1.246 -0.911
C7 0.934 -0.660 -1.475
C8 1.546 -1.228 -2.585
C9 1.035 -2.396 -3.144
C10 -0.091 -2.989 -2.587
C11 -0.704 -2.415 -1.477
C12 -1.094 2.638 2.526
F13 -1.505 3.924 2.180
H14 0.649 3.948 1.330
H15 -0.572 2.120 0.530
H16 1.199 0.870 2.695
H17 0.597 -1.237 1.795
H18 -1.651 -1.281 0.648
H19 -1.361 0.312 -0.014
H20 1.342 0.242 -1.036
H21 2.423 -0.763 -3.012
H22 1.513 -2.841 -4.005
H23 -0.493 -3.897 -3.013
H24 -1.582 -2.879 -1.046
H25 -0.646 2.690 3.517
H26 -1.973 1.995 2.536

C=CO[C@@H](/C=C/c1ccc(N)cc1)OC(C)=O:

atom x y z
C1 -4.350 2.004 -0.049
C2 -4.241 0.699 -0.289
O3 -3.103 -0.033 -0.461
C4 -1.893 0.656 -0.370
C5 -0.788 -0.327 -0.251
C6 0.178 -0.175 0.661
C7 1.338 -1.041 0.867
C8 2.282 -0.697 1.837
C9 3.401 -1.482 2.074
C10 3.609 -2.650 1.342
N11 4.757 -3.417 1.529
C12 2.670 -3.005 0.366
C13 1.558 -2.215 0.137
O14 -1.748 1.392 -1.602
C15 -1.275 2.651 -1.511
C16 -1.177 3.275 -2.869
O17 -0.979 3.187 -0.473
H18 -5.339 2.411 0.084
H19 -3.509 2.677 0.029
H20 -5.104 0.055 -0.368
H21 -1.896 1.365 0.456
H22 -0.802 -1.143 -0.963
H23 0.116 0.683 1.324
H24 2.136 0.206 2.416
H25 4.120 -1.187 2.828
H26 4.662 -4.383 1.263
H27 5.178 -3.324 2.437
H28 2.821 -3.905 -0.214
H29 0.849 -2.522 -0.621
H30 -0.487 2.699 -3.484
H31 -2.151 3.247 -3.353
H32 -0.830 4.297 -2.774

C[S@@](=O)C/N=C\C=O:

atom x y z
C1 -1.166 0.252 -1.940
S2 -0.564 -1.120 -0.953
O3 0.917 -1.089 -1.043
C4 -0.970 -0.423 0.697
N5 -0.348 0.860 0.846
C6 0.903 0.924 1.095
C7 1.870 -0.178 1.392
O8 3.026 0.088 1.620
H9 -2.236 0.371 -1.774
H10 -0.975 -0.019 -2.975
H11 -0.623 1.153 -1.671
H12 -0.642 -1.191 1.400
H13 -2.053 -0.330 0.743
H14 1.356 1.912 1.142
H15 1.506 -1.211 1.422